Bond dissociation enthalpies of CNc1cccnn1 (computed, gas phase, 298.15 K, ±1.9 kJ/mol):

bond,radicals formed,bond dissociation enthalpy (kJ/mol)
C-N,[CH3] + [NH]c1cccnn1,324.6
C-H,[CH2]Nc1cccnn1 + [H],382.7
N-H,C[N]c1cccnn1 + [H],390.7
C-N,C[NH] + [c]1cccnn1,429.7
C-H,CNc1cc[c]nn1 + [H],457.0
C-H,CNc1[c]ccnn1 + [H],461.2
C-H,CNc1c[c]cnn1 + [H],465.1